Bond dissociation enthalpy by substituent (calculated, gas phase, 298.15 K, ±0.019 eV)

substituent,molecule,product,bond dissociation enthalpy (eV)
methylsulfinyl,CS(=O)[SiH2]OCS(C)(=O)=O,CS(=O)[SiH2][O] + [CH2]S(C)(=O)=O,3.451
H,CS(=O)(=O)CO[SiH3],[CH2]S(C)(=O)=O + [O][SiH3],4.236
chloro,CS(=O)(=O)CO[SiH2]Cl,[CH2]S(C)(=O)=O + [O][SiH2]Cl,4.258
4-pyridyl,CS(=O)(=O)CO[SiH2]c1ccncc1,[CH2]S(C)(=O)=O + [O][SiH2]c1ccncc1,4.299
cyano,CS(=O)(=O)CO[SiH2]C#N,[CH2]S(C)(=O)=O + N#C[SiH2][O],4.317